**Computed bond dissociation enthalpies of Cc1ccc(CC(C)(O)O)cc1 (isolated molecules, 298.15 K, from a machine-learned potential, ±0.5 kcal/mol)**

bond,radicals formed,bond dissociation enthalpy (kcal/mol)
C-C,[CH2]c1ccc(C)cc1 + C[C](O)O,77.6
C-C,Cc1ccc(C[C](O)O)cc1 + methyl radical ([CH3]),89.3
C-H,[CH2]c1ccc(CC(C)(O)O)cc1 + hydrogen atom ([H]),89.4
C-H,Cc1ccc([CH]C(C)(O)O)cc1 + hydrogen atom ([H]),91.2
C-O,C[C](O)Cc1ccc(C)cc1 + hydroxyl radical ([OH]),100.4
C-C,methyl radical ([CH3]) + CC(O)(O)Cc1cc[c]cc1,103.3
C-H,[CH2]C(O)(O)Cc1ccc(C)cc1 + hydrogen atom ([H]),103.4
C-C,Cc1cc[c]cc1 + [CH2]C(C)(O)O,105.7
O-H,Cc1ccc(CC(C)([O])O)cc1 + hydrogen atom ([H]),107.3
C-H,Cc1c[c]c(CC(C)(O)O)cc1 + hydrogen atom ([H]),112.4
C-H,Cc1[c]cc(CC(C)(O)O)cc1 + hydrogen atom ([H]),112.5